## Bond dissociation enthalpy by substituent, computed (isolated molecules, 298.15 K, ±2 kJ/mol)

{"substituent": "nitro", "molecule": "O=[N+]([O-])c1ccoc1", "product": "O=[N+]([O-])c1[c]coc1 + [H]", "bond_dissociation_enthalpy_kj_per_mol": 513}
{"substituent": "tert-butyl", "molecule": "CC(C)(C)c1ccoc1", "product": "CC(C)(C)c1[c]coc1 + [H]", "bond_dissociation_enthalpy_kj_per_mol": 499}
{"substituent": "acetamido", "molecule": "CC(=O)Nc1ccoc1", "product": "CC(=O)Nc1[c]coc1 + [H]", "bond_dissociation_enthalpy_kj_per_mol": 503}
{"substituent": "ethynyl", "molecule": "C#Cc1ccoc1", "product": "C#Cc1[c]coc1 + [H]", "bond_dissociation_enthalpy_kj_per_mol": 506}
{"substituent": "acetyl", "molecule": "CC(=O)c1ccoc1", "product": "CC(=O)c1[c]coc1 + [H]", "bond_dissociation_enthalpy_kj_per_mol": 505}
{"substituent": "acetoxy", "molecule": "CC(=O)Oc1ccoc1", "product": "CC(=O)Oc1[c]coc1 + [H]", "bond_dissociation_enthalpy_kj_per_mol": 507}
{"substituent": "isopropyl", "molecule": "CC(C)c1ccoc1", "product": "CC(C)c1[c]coc1 + [H]", "bond_dissociation_enthalpy_kj_per_mol": 500}
{"substituent": "chloro", "molecule": "Clc1ccoc1", "product": "Clc1[c]coc1 + [H]", "bond_dissociation_enthalpy_kj_per_mol": 508}
{"substituent": "benzyl", "molecule": "c1ccc(Cc2ccoc2)cc1", "product": "[c]1cocc1Cc1ccccc1 + [H]", "bond_dissociation_enthalpy_kj_per_mol": 501}
{"substituent": "H", "molecule": "furan, c1ccoc1", "product": "[c]1ccoc1 + [H]", "bond_dissociation_enthalpy_kj_per_mol": 502}
{"substituent": "phenyl", "molecule": "c1ccc(-c2ccoc2)cc1", "product": "[c]1cocc1-c1ccccc1 + [H]", "bond_dissociation_enthalpy_kj_per_mol": 501}
{"substituent": "amino", "molecule": "Nc1ccoc1", "product": "Nc1[c]coc1 + [H]", "bond_dissociation_enthalpy_kj_per_mol": 502}
{"substituent": "methyl", "molecule": "Cc1ccoc1", "product": "Cc1[c]coc1 + [H]", "bond_dissociation_enthalpy_kj_per_mol": 501}
{"substituent": "hydroxymethyl", "molecule": "OCc1ccoc1", "product": "OCc1[c]coc1 + [H]", "bond_dissociation_enthalpy_kj_per_mol": 504}
{"substituent": "cyano", "molecule": "N#Cc1ccoc1", "product": "N#Cc1[c]coc1 + [H]", "bond_dissociation_enthalpy_kj_per_mol": 509}
{"substituent": "vinyl", "molecule": "C=Cc1ccoc1", "product": "C=Cc1[c]coc1 + [H]", "bond_dissociation_enthalpy_kj_per_mol": 502}
{"substituent": "ethyl", "molecule": "CCc1ccoc1", "product": "CCc1[c]coc1 + [H]", "bond_dissociation_enthalpy_kj_per_mol": 500}
{"substituent": "hydroxy", "molecule": "Oc1ccoc1", "product": "Oc1[c]coc1 + [H]", "bond_dissociation_enthalpy_kj_per_mol": 504}
{"substituent": "cyclopropyl", "molecule": "c1cc(C2CC2)co1", "product": "[c]1cocc1C1CC1 + [H]", "bond_dissociation_enthalpy_kj_per_mol": 500}
{"substituent": "aminomethyl", "molecule": "NCc1ccoc1", "product": "NCc1[c]coc1 + [H]", "bond_dissociation_enthalpy_kj_per_mol": 501}
{"substituent": "methoxy", "molecule": "COc1ccoc1", "product": "COc1[c]coc1 + [H]", "bond_dissociation_enthalpy_kj_per_mol": 506}
{"substituent": "methylsulfonyl", "molecule": "CS(=O)(=O)c1ccoc1", "product": "CS(=O)(=O)c1[c]coc1 + [H]", "bond_dissociation_enthalpy_kj_per_mol": 509}
{"substituent": "mercapto", "molecule": "Sc1ccoc1", "product": "Sc1[c]coc1 + [H]", "bond_dissociation_enthalpy_kj_per_mol": 500}
{"substituent": "dimethylamino", "molecule": "CN(C)c1ccoc1", "product": "CN(C)c1[c]coc1 + [H]", "bond_dissociation_enthalpy_kj_per_mol": 500}
{"substituent": "carboxy", "molecule": "O=C(O)c1ccoc1", "product": "O=C(O)c1[c]coc1 + [H]", "bond_dissociation_enthalpy_kj_per_mol": 509}
{"substituent": "formyl", "molecule": "O=Cc1ccoc1", "product": "O=Cc1[c]coc1 + [H]", "bond_dissociation_enthalpy_kj_per_mol": 509}
{"substituent": "bromo", "molecule": "Brc1ccoc1", "product": "Brc1[c]coc1 + [H]", "bond_dissociation_enthalpy_kj_per_mol": 508}
{"substituent": "fluoro", "molecule": "Fc1ccoc1", "product": "Fc1[c]coc1 + [H]", "bond_dissociation_enthalpy_kj_per_mol": 508}
{"substituent": "methylthio", "molecule": "CSc1ccoc1", "product": "CSc1[c]coc1 + [H]", "bond_dissociation_enthalpy_kj_per_mol": 504}
{"substituent": "carbamoyl", "molecule": "NC(=O)c1ccoc1", "product": "NC(=O)c1[c]coc1 + [H]", "bond_dissociation_enthalpy_kj_per_mol": 499}
{"substituent": "methoxycarbonyl", "molecule": "COC(=O)c1ccoc1", "product": "COC(=O)c1[c]coc1 + [H]", "bond_dissociation_enthalpy_kj_per_mol": 508}
{"substituent": "trifluoromethyl", "molecule": "FC(F)(F)c1ccoc1", "product": "FC(F)(F)c1[c]coc1 + [H]", "bond_dissociation_enthalpy_kj_per_mol": 503}

{"substituent": "hydroxy", "molecule": "O=C(CCl)Nc1cccc(O)c1", "product": "O=C(CCl)Nc1[c]c(O)ccc1 + [H]", "bond_dissociation_enthalpy_kj_per_mol": 476}
{"substituent": "cyano", "molecule": "N#Cc1cccc(NC(=O)CCl)c1", "product": "N#Cc1[c]c(NC(=O)CCl)ccc1 + [H]", "bond_dissociation_enthalpy_kj_per_mol": 482}
{"substituent": "ethynyl", "molecule": "C#Cc1cccc(NC(=O)CCl)c1", "product": "C#Cc1[c]c(NC(=O)CCl)ccc1 + [H]", "bond_dissociation_enthalpy_kj_per_mol": 480}
{"substituent": "isopropyl", "molecule": "CC(C)c1cccc(NC(=O)CCl)c1", "product": "CC(C)c1[c]c(NC(=O)CCl)ccc1 + [H]", "bond_dissociation_enthalpy_kj_per_mol": 471}
{"substituent": "amino", "molecule": "Nc1cccc(NC(=O)CCl)c1", "product": "Nc1[c]c(NC(=O)CCl)ccc1 + [H]", "bond_dissociation_enthalpy_kj_per_mol": 477}
{"substituent": "nitro", "molecule": "O=C(CCl)Nc1cccc([N+](=O)[O-])c1", "product": "O=C(CCl)Nc1[c]c([N+](=O)[O-])ccc1 + [H]", "bond_dissociation_enthalpy_kj_per_mol": 487}
{"substituent": "methylsulfonyl", "molecule": "CS(=O)(=O)c1cccc(NC(=O)CCl)c1", "product": "CS(=O)(=O)c1[c]c(NC(=O)CCl)ccc1 + [H]", "bond_dissociation_enthalpy_kj_per_mol": 479}
{"substituent": "dimethylamino", "molecule": "CN(C)c1cccc(NC(=O)CCl)c1", "product": "CN(C)c1[c]c(NC(=O)CCl)ccc1 + [H]", "bond_dissociation_enthalpy_kj_per_mol": 466}
{"substituent": "phenyl", "molecule": "O=C(CCl)Nc1cccc(-c2ccccc2)c1", "product": "O=C(CCl)Nc1[c]c(-c2ccccc2)ccc1 + [H]", "bond_dissociation_enthalpy_kj_per_mol": 472}
{"substituent": "methyl", "molecule": "Cc1cccc(NC(=O)CCl)c1", "product": "Cc1[c]c(NC(=O)CCl)ccc1 + [H]", "bond_dissociation_enthalpy_kj_per_mol": 474}
{"substituent": "carbamoyl", "molecule": "NC(=O)c1cccc(NC(=O)CCl)c1", "product": "NC(=O)c1[c]c(NC(=O)CCl)ccc1 + [H]", "bond_dissociation_enthalpy_kj_per_mol": 462}
{"substituent": "trifluoromethyl", "molecule": "O=C(CCl)Nc1cccc(C(F)(F)F)c1", "product": "O=C(CCl)Nc1[c]c(C(F)(F)F)ccc1 + [H]", "bond_dissociation_enthalpy_kj_per_mol": 481}
{"substituent": "methoxycarbonyl", "molecule": "COC(=O)c1cccc(NC(=O)CCl)c1", "product": "COC(=O)c1[c]c(NC(=O)CCl)ccc1 + [H]", "bond_dissociation_enthalpy_kj_per_mol": 479}
{"substituent": "aminomethyl", "molecule": "NCc1cccc(NC(=O)CCl)c1", "product": "NCc1[c]c(NC(=O)CCl)ccc1 + [H]", "bond_dissociation_enthalpy_kj_per_mol": 473}
{"substituent": "acetamido", "molecule": "CC(=O)Nc1cccc(NC(=O)CCl)c1", "product": "CC(=O)Nc1[c]c(NC(=O)CCl)ccc1 + [H]", "bond_dissociation_enthalpy_kj_per_mol": 475}
{"substituent": "methoxy", "molecule": "COc1cccc(NC(=O)CCl)c1", "product": "COc1[c]c(NC(=O)CCl)ccc1 + [H]", "bond_dissociation_enthalpy_kj_per_mol": 472}
{"substituent": "acetoxy", "molecule": "CC(=O)Oc1cccc(NC(=O)CCl)c1", "product": "CC(=O)Oc1[c]c(NC(=O)CCl)ccc1 + [H]", "bond_dissociation_enthalpy_kj_per_mol": 476}
{"substituent": "mercapto", "molecule": "O=C(CCl)Nc1cccc(S)c1", "product": "O=C(CCl)Nc1[c]c(S)ccc1 + [H]", "bond_dissociation_enthalpy_kj_per_mol": 474}
{"substituent": "cyclopropyl", "molecule": "O=C(CCl)Nc1cccc(C2CC2)c1", "product": "O=C(CCl)Nc1[c]c(C2CC2)ccc1 + [H]", "bond_dissociation_enthalpy_kj_per_mol": 471}
{"substituent": "fluoro", "molecule": "O=C(CCl)Nc1cccc(F)c1", "product": "O=C(CCl)Nc1[c]c(F)ccc1 + [H]", "bond_dissociation_enthalpy_kj_per_mol": 487}
{"substituent": "chloro", "molecule": "O=C(CCl)Nc1cccc(Cl)c1", "product": "O=C(CCl)Nc1[c]c(Cl)ccc1 + [H]", "bond_dissociation_enthalpy_kj_per_mol": 481}
{"substituent": "carboxy", "molecule": "O=C(CCl)Nc1cccc(C(=O)O)c1", "product": "O=C(CCl)Nc1[c]c(C(=O)O)ccc1 + [H]", "bond_dissociation_enthalpy_kj_per_mol": 480}
{"substituent": "hydroxymethyl", "molecule": "O=C(CCl)Nc1cccc(CO)c1", "product": "O=C(CCl)Nc1[c]c(CO)ccc1 + [H]", "bond_dissociation_enthalpy_kj_per_mol": 478}
{"substituent": "ethyl", "molecule": "CCc1cccc(NC(=O)CCl)c1", "product": "CCc1[c]c(NC(=O)CCl)ccc1 + [H]", "bond_dissociation_enthalpy_kj_per_mol": 474}
{"substituent": "formyl", "molecule": "O=Cc1cccc(NC(=O)CCl)c1", "product": "O=Cc1[c]c(NC(=O)CCl)ccc1 + [H]", "bond_dissociation_enthalpy_kj_per_mol": 478}
{"substituent": "vinyl", "molecule": "C=Cc1cccc(NC(=O)CCl)c1", "product": "C=Cc1[c]c(NC(=O)CCl)ccc1 + [H]", "bond_dissociation_enthalpy_kj_per_mol": 471}
{"substituent": "tert-butyl", "molecule": "CC(C)(C)c1cccc(NC(=O)CCl)c1", "product": "CC(C)(C)c1[c]c(NC(=O)CCl)ccc1 + [H]", "bond_dissociation_enthalpy_kj_per_mol": 468}
{"substituent": "H", "molecule": "O=C(CCl)Nc1ccccc1", "product": "O=C(CCl)Nc1[c]cccc1 + [H]", "bond_dissociation_enthalpy_kj_per_mol": 474}
{"substituent": "methylthio", "molecule": "CSc1cccc(NC(=O)CCl)c1", "product": "CSc1[c]c(NC(=O)CCl)ccc1 + [H]", "bond_dissociation_enthalpy_kj_per_mol": 470}
{"substituent": "acetyl", "molecule": "CC(=O)c1cccc(NC(=O)CCl)c1", "product": "CC(=O)c1[c]c(NC(=O)CCl)ccc1 + [H]", "bond_dissociation_enthalpy_kj_per_mol": 470}
{"substituent": "bromo", "molecule": "O=C(CCl)Nc1cccc(Br)c1", "product": "O=C(CCl)Nc1[c]c(Br)ccc1 + [H]", "bond_dissociation_enthalpy_kj_per_mol": 480}
{"substituent": "benzyl", "molecule": "O=C(CCl)Nc1cccc(Cc2ccccc2)c1", "product": "O=C(CCl)Nc1[c]c(Cc2ccccc2)ccc1 + [H]", "bond_dissociation_enthalpy_kj_per_mol": 475}

{"substituent": "aminomethyl", "molecule": "N#Cc1cncc(CN)c1", "product": "N#Cc1[c]c(CN)cnc1 + [H]", "bond_dissociation_enthalpy_kj_per_mol": 478}
{"substituent": "ethynyl", "molecule": "C#Cc1cncc(C#N)c1", "product": "C#Cc1[c]c(C#N)cnc1 + [H]", "bond_dissociation_enthalpy_kj_per_mol": 482}
{"substituent": "methoxycarbonyl", "molecule": "COC(=O)c1cncc(C#N)c1", "product": "COC(=O)c1[c]c(C#N)cnc1 + [H]", "bond_dissociation_enthalpy_kj_per_mol": 482}
{"substituent": "acetyl", "molecule": "CC(=O)c1cncc(C#N)c1", "product": "CC(=O)c1[c]c(C#N)cnc1 + [H]", "bond_dissociation_enthalpy_kj_per_mol": 474}
{"substituent": "fluoro", "molecule": "N#Cc1cncc(F)c1", "product": "N#Cc1[c]c(F)cnc1 + [H]", "bond_dissociation_enthalpy_kj_per_mol": 489}
{"substituent": "chloro", "molecule": "N#Cc1cncc(Cl)c1", "product": "N#Cc1[c]c(Cl)cnc1 + [H]", "bond_dissociation_enthalpy_kj_per_mol": 485}
{"substituent": "benzyl", "molecule": "N#Cc1cncc(Cc2ccccc2)c1", "product": "N#Cc1[c]c(Cc2ccccc2)cnc1 + [H]", "bond_dissociation_enthalpy_kj_per_mol": 478}
{"substituent": "methoxy", "molecule": "COc1cncc(C#N)c1", "product": "COc1[c]c(C#N)cnc1 + [H]", "bond_dissociation_enthalpy_kj_per_mol": 477}
{"substituent": "cyclopropyl", "molecule": "N#Cc1cncc(C2CC2)c1", "product": "N#Cc1[c]c(C2CC2)cnc1 + [H]", "bond_dissociation_enthalpy_kj_per_mol": 474}
{"substituent": "tert-butyl", "molecule": "CC(C)(C)c1cncc(C#N)c1", "product": "CC(C)(C)c1[c]c(C#N)cnc1 + [H]", "bond_dissociation_enthalpy_kj_per_mol": 471}
{"substituent": "acetamido", "molecule": "CC(=O)Nc1cncc(C#N)c1", "product": "CC(=O)Nc1[c]c(C#N)cnc1 + [H]", "bond_dissociation_enthalpy_kj_per_mol": 479}
{"substituent": "formyl", "molecule": "N#Cc1cncc(C=O)c1", "product": "N#Cc1[c]c(C=O)cnc1 + [H]", "bond_dissociation_enthalpy_kj_per_mol": 481}
{"substituent": "trifluoromethyl", "molecule": "N#Cc1cncc(C(F)(F)F)c1", "product": "N#Cc1[c]c(C(F)(F)F)cnc1 + [H]", "bond_dissociation_enthalpy_kj_per_mol": 483}
{"substituent": "dimethylamino", "molecule": "CN(C)c1cncc(C#N)c1", "product": "CN(C)c1[c]c(C#N)cnc1 + [H]", "bond_dissociation_enthalpy_kj_per_mol": 472}
{"substituent": "mercapto", "molecule": "N#Cc1cncc(S)c1", "product": "N#Cc1[c]c(S)cnc1 + [H]", "bond_dissociation_enthalpy_kj_per_mol": 478}
{"substituent": "methyl", "molecule": "Cc1cncc(C#N)c1", "product": "Cc1[c]c(C#N)cnc1 + [H]", "bond_dissociation_enthalpy_kj_per_mol": 475}
{"substituent": "isopropyl", "molecule": "CC(C)c1cncc(C#N)c1", "product": "CC(C)c1[c]c(C#N)cnc1 + [H]", "bond_dissociation_enthalpy_kj_per_mol": 474}
{"substituent": "methylthio", "molecule": "CSc1cncc(C#N)c1", "product": "CSc1[c]c(C#N)cnc1 + [H]", "bond_dissociation_enthalpy_kj_per_mol": 475}
{"substituent": "hydroxy", "molecule": "N#Cc1cncc(O)c1", "product": "N#Cc1[c]c(O)cnc1 + [H]", "bond_dissociation_enthalpy_kj_per_mol": 481}
{"substituent": "bromo", "molecule": "N#Cc1cncc(Br)c1", "product": "N#Cc1[c]c(Br)cnc1 + [H]", "bond_dissociation_enthalpy_kj_per_mol": 483}
{"substituent": "hydroxymethyl", "molecule": "N#Cc1cncc(CO)c1", "product": "N#Cc1[c]c(CO)cnc1 + [H]", "bond_dissociation_enthalpy_kj_per_mol": 480}
{"substituent": "methylsulfonyl", "molecule": "CS(=O)(=O)c1cncc(C#N)c1", "product": "CS(=O)(=O)c1[c]c(C#N)cnc1 + [H]", "bond_dissociation_enthalpy_kj_per_mol": 484}
{"substituent": "nitro", "molecule": "N#Cc1cncc([N+](=O)[O-])c1", "product": "N#Cc1[c]c([N+](=O)[O-])cnc1 + [H]", "bond_dissociation_enthalpy_kj_per_mol": 491}
{"substituent": "ethyl", "molecule": "CCc1cncc(C#N)c1", "product": "CCc1[c]c(C#N)cnc1 + [H]", "bond_dissociation_enthalpy_kj_per_mol": 475}
{"substituent": "vinyl", "molecule": "C=Cc1cncc(C#N)c1", "product": "C=Cc1[c]c(C#N)cnc1 + [H]", "bond_dissociation_enthalpy_kj_per_mol": 475}
{"substituent": "carbamoyl", "molecule": "N#Cc1cncc(C(N)=O)c1", "product": "N#Cc1[c]c(C(N)=O)cnc1 + [H]", "bond_dissociation_enthalpy_kj_per_mol": 470}
{"substituent": "H", "molecule": "3-cyanopyridine, N#Cc1cccnc1", "product": "N#Cc1[c]ccnc1 + [H]", "bond_dissociation_enthalpy_kj_per_mol": 477}
{"substituent": "amino", "molecule": "N#Cc1cncc(N)c1", "product": "N#Cc1[c]c(N)cnc1 + [H]", "bond_dissociation_enthalpy_kj_per_mol": 479}
{"substituent": "phenyl", "molecule": "N#Cc1cncc(-c2ccccc2)c1", "product": "N#Cc1[c]c(-c2ccccc2)cnc1 + [H]", "bond_dissociation_enthalpy_kj_per_mol": 477}
{"substituent": "carboxy", "molecule": "N#Cc1cncc(C(=O)O)c1", "product": "N#Cc1[c]c(C(=O)O)cnc1 + [H]", "bond_dissociation_enthalpy_kj_per_mol": 483}
{"substituent": "acetoxy", "molecule": "CC(=O)Oc1cncc(C#N)c1", "product": "CC(=O)Oc1[c]c(C#N)cnc1 + [H]", "bond_dissociation_enthalpy_kj_per_mol": 479}
{"substituent": "cyano", "molecule": "N#Cc1cncc(C#N)c1", "product": "N#Cc1[c]c(C#N)cnc1 + [H]", "bond_dissociation_enthalpy_kj_per_mol": 485}